**Bond strengths, computed (gas phase, 298.15 K, some bonds left out, from a machine-learned potential, ±0.5 kcal/mol)**

**N#Cc1cc(S)on1**

bond: radicals formed | bond dissociation enthalpy (kcal/mol)
- S-H: N#Cc1cc([S])on1 + hydrogen atom, [H] | 80.0
- C-S: N#Cc1c[c]on1 + sulfanyl radical, [SH] | 94.1

**N#Cc1ccno1**

- C-H: N#Cc1c[c]no1 + hydrogen atom, [H] | 118.1
- C-H: N#Cc1[c]cno1 + hydrogen atom, [H] | 122.7
- C-C: [C]#N + [c]1ccno1 | 134.1

**NC(=O)c1cc(F)on1**

- C-N: amino radical, [NH2] + O=[C]c1cc(F)on1 | 104.3
- C-C: N[C]=O + Fc1c[c]no1 | 105.6
- N-H: [NH]C(=O)c1cc(F)on1 + hydrogen atom, [H] | 116.7
- C-H: NC(=O)c1[c]c(F)on1 + hydrogen atom, [H] | 124.8
- C-F: NC(=O)c1c[c]on1 + fluorine atom, [F] | 129.5